Calculated positions (Å), relaxed molecules. Atoms in the order of the SMILES, hydrogens last

## S=C(Cc1ccc(Cl)cc1)OCc1ccccc1

atom x y z
S1 1.788 1.467 -2.299
C2 0.926 1.971 -1.013
C3 -0.447 2.591 -1.095
C4 -1.450 1.591 -0.569
C5 -1.760 0.459 -1.321
C6 -2.607 -0.520 -0.819
C7 -3.144 -0.361 0.451
Cl8 -4.190 -1.586 1.092
C9 -2.857 0.759 1.218
C10 -2.005 1.730 0.701
O11 1.274 1.848 0.268
C12 2.376 0.981 0.600
C13 1.963 -0.460 0.488
C14 0.752 -0.884 1.036
C15 0.363 -2.213 0.929
C16 1.187 -3.132 0.287
C17 2.398 -2.715 -0.255
C18 2.780 -1.380 -0.162
H19 -0.464 3.494 -0.483
H20 -0.652 2.851 -2.129
H21 -1.318 0.331 -2.300
H22 -2.841 -1.402 -1.396
H23 -3.289 0.866 2.201
H24 -1.765 2.598 1.298
H25 3.221 1.199 -0.049
H26 2.614 1.253 1.625
H27 0.105 -0.169 1.527
H28 -0.584 -2.530 1.346
H29 0.884 -4.166 0.203
H30 3.036 -3.422 -0.765
H31 3.706 -1.047 -0.611

Bonds of each atom but hydrogen, with their lengths:
S1: C2 1.628
C2: S1 1.628, C3 1.509, O11 1.333
C3: C2 1.509, C4 1.511, H19 1.091, H20 1.086
C4: C3 1.511, C5 1.394, C10 1.393
C5: C4 1.394, C6 1.388, H21 1.082
C6: C5 1.388, C7 1.388, H22 1.080
C7: C6 1.388, Cl8 1.734, C9 1.387
Cl8: C7 1.734
C9: C7 1.387, C10 1.391, H23 1.079
C10: C4 1.393, C9 1.391, H24 1.080
O11: C2 1.333, C12 1.441
C12: O11 1.441, C13 1.503, H25 1.088, H26 1.087
C13: C12 1.503, C14 1.395, C18 1.392
C14: C13 1.395, C15 1.389, H27 1.082
C15: C14 1.389, C16 1.391, H28 1.082
C16: C15 1.391, C17 1.391, H29 1.081
C17: C16 1.391, C18 1.392, H30 1.080
C18: C13 1.392, C17 1.392, H31 1.082

Double bond: S1=C2
Aromatic bonds: C4:C5, C4:C10, C5:C6, C6:C7, C7:C9, C9:C10, C13:C14, C13:C18, C14:C15, C15:C16, C16:C17, C17:C18

Angles: S1–C2–C3 124°, S1–C2–O11 126°, C3–C2–O11 109°, C2–C3–C4 108°, C3–C4–C5 120°, C3–C4–C10 121°, C5–C4–C10 119°, C4–C5–C6 121°, C5–C6–C7 119°, C6–C7–Cl8 119°, C6–C7–C9 121°, Cl8–C7–C9 119°, C7–C9–C10 119°, C4–C10–C9 121°, C2–O11–C12 118°, O11–C12–C13 110°, C12–C13–C14 120°, C12–C13–C18 120°, C14–C13–C18 119°, C13–C14–C15 120°, C14–C15–C16 120°, C15–C16–C17 120°, C16–C17–C18 120°, C13–C18–C17 120°

## CC(=O)ON[C@H](C(=O)O)c1ccc(Cl)cc1

atom x y z
C1 -0.278 -2.541 -2.219
C2 -0.189 -2.315 -0.742
O3 -1.060 -2.515 0.065
O4 1.031 -1.832 -0.414
N5 1.180 -1.543 0.985
C6 1.327 -0.090 1.090
C7 1.245 0.228 2.567
O8 0.548 -0.363 3.349
O9 2.011 1.279 2.892
C10 0.290 0.725 0.340
C11 0.685 1.556 -0.704
C12 -0.252 2.287 -1.426
C13 -1.594 2.173 -1.092
Cl14 -2.772 3.070 -1.989
C15 -2.010 1.350 -0.052
C16 -1.063 0.629 0.662
H17 0.629 -3.010 -2.588
H18 -0.386 -1.575 -2.711
H19 -1.144 -3.155 -2.434
H20 0.287 -1.816 1.401
H21 2.317 0.179 0.727
H22 1.860 1.451 3.831
H23 1.732 1.632 -0.961
H24 0.049 2.931 -2.238
H25 -3.060 1.277 0.190
H26 -1.384 -0.018 1.467

Bonds of each atom but hydrogen, with their lengths:
C1: C2 1.497, H17 1.086, H18 1.089, H19 1.083
C2: C1 1.497, O3 1.204, O4 1.353
O3: C2 1.204
O4: C2 1.353, N5 1.436
N5: O4 1.436, C6 1.464, H20 1.022
C6: N5 1.464, C7 1.513, C10 1.517, H21 1.088
C7: C6 1.513, O8 1.203, O9 1.341
O8: C7 1.203
O9: C7 1.341, H22 0.966
C10: C6 1.517, C11 1.392, C16 1.394
C11: C10 1.392, C12 1.391, H23 1.081
C12: C11 1.391, C13 1.388, H24 1.079
C13: C12 1.388, Cl14 1.731, C15 1.390
Cl14: C13 1.731
C15: C13 1.390, C16 1.388, H25 1.080
C16: C10 1.394, C15 1.388, H26 1.082

Double bonds: C2=O3, C7=O8
Aromatic bonds: C10:C11, C10:C16, C11:C12, C12:C13, C13:C15, C15:C16

Angles: C1–C2–O3 126°, C1–C2–O4 110°, O3–C2–O4 123°, C2–O4–N5 114°, O4–N5–C6 106°, N5–C6–C7 106°, N5–C6–C10 115°, C7–C6–C10 109°, C6–C7–O8 124°, C6–C7–O9 112°, O8–C7–O9 124°, C6–C10–C11 120°, C6–C10–C16 121°, C11–C10–C16 119°, C10–C11–C12 121°, C11–C12–C13 119°, C12–C13–Cl14 119°, C12–C13–C15 121°, Cl14–C13–C15 119°, C13–C15–C16 119°, C10–C16–C15 121°